Distorted molecules, calculated positions (Å) and forces (eV/Å, ±0.009). Atoms in the order of the SMILES, hydrogens last

# C[C@@H](S)O[N+](=O)[O-]

Energy above the relaxed shape: 0.980 eV

{"atoms": ["C", "C", "S", "O", "N", "O", "O", "H", "H", "H", "H", "H"],
 "positions": [[-1.245, 1.025, -0.204], [-0.247, 0.094, 0.298], [-0.935, -1.528, 0.683], [0.566, 0.089, -0.895], [1.823, -0.514, -0.732], [2.145, -0.849, 0.383], [2.429, -0.606, -1.759], [-2.003, 1.177, 0.846], [-0.962, 2.015, -0.321], [-1.975, 0.663, -0.847], [0.36, 0.439, 1.129], [0.169, -2.029, 1.244]],
 "forces": [[-4.352, 0.632, 6.196], [1.198, -0.666, -0.699], [-0.16, 0.058, -0.021], [1.107, -0.643, -0.067], [0.034, -0.033, -0.222], [-0.01, -0.003, 0.051], [0.108, -0.023, -0.024], [1.852, -0.341, -2.678], [0.983, 1.498, -0.835], [-0.639, -0.704, -1.687], [-0.149, 0.158, -0.017], [0.028, 0.064, 0.001]]}

Bond to hydrogen, length, relaxed length, force on H away from its neighbour:
C1–H8 1.304 1.087 -3.273
C1–H9 1.036 1.087 1.794
C1–H10 1.038 1.088 1.740
C2–H11 1.085 1.085 -0.046
S3–H12 1.336 1.336 0.000

# OB(O)C1=C[C@@H]1[C@H]1CO1

Energy above the relaxed shape: 0.259 eV

{"atoms": ["O", "B", "O", "C", "C", "C", "C", "C", "O", "H", "H", "H", "H", "H", "H", "H"],
 "positions": [[2.898, 1.531, 0.124], [1.648, 1.062, 0.38], [1.261, 0.949, 1.669], [0.653, 0.639, -0.743], [-0.183, 0.866, -1.715], [-0.35, -0.465, -1.079], [-1.465, -0.73, -0.114], [-1.225, -1.523, 1.089], [-1.359, 0.048, 1.182], [3.09, 1.568, -0.812], [0.342, 0.648, 1.711], [-0.594, 1.566, -2.419], [0.01, -1.352, -1.593], [-2.481, -0.698, -0.496], [-2.034, -2.07, 1.554], [-0.225, -1.897, 1.267]],
 "forces": [[0.032, 0.001, -0.049], [-0.041, 0.0, 0.155], [0.153, 0.025, -0.103], [-0.009, -0.026, -0.017], [-0.014, -0.027, -0.032], [0.03, 0.048, -0.017], [0.069, 0.839, 1.147], [-0.25, 1.839, -0.16], [0.078, -3.16, -1.155], [-0.002, 0.003, 0.021], [-0.113, -0.003, -0.02], [-0.002, -0.008, 0.023], [-0.01, -0.018, 0.012], [0.046, -0.014, 0.013], [0.004, 0.254, 0.076], [0.029, 0.247, 0.105]]}

Bond to hydrogen, length, relaxed length, force on H away from its neighbour:
O1–H10 0.956 0.956 -0.021
O3–H11 0.968 0.968 0.107
C5–H12 1.074 1.074 -0.020
C6–H13 1.087 1.087 0.006
C7–H14 1.086 1.086 -0.048
C8–H15 1.082 1.082 -0.099
C8–H16 1.082 1.082 -0.041